Calculated conformers (isolated molecules, atoms numbered as in the SMILES, hydrogens last, from a machine-learned potential, ±0.1 kcal/mol)

CO/C(CC(C)=O)=N\CCc1ccccc1

conformer	shape	energy above the lowest (kcal/mol)
1	C1-O2-C3-C4 26°; O2-C3-C4-C5 -178°; C3-C4-C5-C6 -82°; C3-N8-C9-C10 98°; N8-C9-C10-C11 -62°	0.00
2	C1-O2-C3-C4 -24°; O2-C3-C4-C5 -69°; C3-C4-C5-C6 -58°; C3-N8-C9-C10 88°; N8-C9-C10-C11 176°	1.79
3	C1-O2-C3-C4 -19°; O2-C3-C4-C5 -72°; C3-C4-C5-C6 -52°; C3-N8-C9-C10 -166°; N8-C9-C10-C11 67°	1.93

C=CC[C@H]1CC[C@@H](c2ccc(C)cc2)C1

conformer	shape	energy above the lowest (kcal/mol)
1	C1-C2-C3-C4 -119°; C2-C3-C4-C5 63°; C6-C7-C8-C9 -121°	0.00
2	C1-C2-C3-C4 -118°; C2-C3-C4-C5 65°; C6-C7-C8-C9 51°	0.15
3	C1-C2-C3-C4 -115°; C2-C3-C4-C5 180°; C6-C7-C8-C9 -121°	0.18
4	C1-C2-C3-C4 119°; C2-C3-C4-C5 64°; C6-C7-C8-C9 -123°	0.22
5	C1-C2-C3-C4 116°; C2-C3-C4-C5 64°; C6-C7-C8-C9 -129°	0.32

COC(=O)c1cccc(/C=C/[SiH3])c1

conformer	shape	energy above the lowest (kcal/mol)
1	C1-O2-C3-O4 0°; O2-C3-C5-C6 -1°; C8-C9-C10-C11 177°	0.00
2	C1-O2-C3-O4 0°; O2-C3-C5-C6 178°; C8-C9-C10-C11 176°	0.05
3	C1-O2-C3-O4 0°; O2-C3-C5-C6 0°; C8-C9-C10-C11 -8°	0.07
4	C1-O2-C3-O4 0°; O2-C3-C5-C6 180°; C8-C9-C10-C11 -7°	0.09